## Bond dissociation enthalpies (calculated, gas phase, 298.15 K, ±0.6 kcal/mol)

### CS(=O)(=O)Oc1ccc(C(=O)O)cc1

bond	radicals formed	bond dissociation enthalpy (kcal/mol)
C-S	methyl radical, [CH3] + O=C(O)c1ccc(O[S](=O)=O)cc1	78.9
O-S	C[S](=O)=O + [O]c1ccc(C(=O)O)cc1	59.2
C-O	CS([O])(=O)=O + O=C(O)c1cc[c]cc1	100.0
C-C	CS(=O)(=O)Oc1cc[c]cc1 + O=[C]O	107.2
C-O	CS(=O)(=O)Oc1ccc([C]=O)cc1 + hydroxyl radical, [OH]	110.0
C-H	[CH2]S(=O)(=O)Oc1ccc(C(=O)O)cc1 + hydrogen atom, [H]	104.7
C-H	CS(=O)(=O)Oc1[c]cc(C(=O)O)cc1 + hydrogen atom, [H]	115.0
C-H	CS(=O)(=O)Oc1c[c]c(C(=O)O)cc1 + hydrogen atom, [H]	114.4
O-H	CS(=O)(=O)Oc1ccc(C([O])=O)cc1 + hydrogen atom, [H]	110.2

### CS(=O)(=O)Oc1ccc(C(N)=O)cc1

bond	radicals formed	bond dissociation enthalpy (kcal/mol)
C-S	methyl radical, [CH3] + NC(=O)c1ccc(O[S](=O)=O)cc1	78.9
O-S	C[S](=O)=O + NC(=O)c1ccc([O])cc1	59.1
C-O	CS([O])(=O)=O + NC(=O)c1cc[c]cc1	100.3
C-C	CS(=O)(=O)Oc1cc[c]cc1 + N[C]=O	101.0
C-N	CS(=O)(=O)Oc1ccc([C]=O)cc1 + amino radical, [NH2]	98.6
C-H	[CH2]S(=O)(=O)Oc1ccc(C(N)=O)cc1 + hydrogen atom, [H]	104.7
C-H	CS(=O)(=O)Oc1[c]cc(C(N)=O)cc1 + hydrogen atom, [H]	114.7
C-H	CS(=O)(=O)Oc1c[c]c(C(N)=O)cc1 + hydrogen atom, [H]	111.1
N-H	CS(=O)(=O)Oc1ccc(C([NH])=O)cc1 + hydrogen atom, [H]	110.7

### CS(=O)(=O)c1ccc(N[N+](=O)[O-])cc1

bond	radicals formed	bond dissociation enthalpy (kcal/mol)
C-S	methyl radical, [CH3] + O=[N+]([O-])Nc1ccc([S](=O)=O)cc1	72.2
C-S	C[S](=O)=O + O=[N+]([O-])Nc1cc[c]cc1	82.8
C-N	CS(=O)(=O)c1cc[c]cc1 + [NH][N+](=O)[O-]	101.9
C-H	[CH2]S(=O)(=O)c1ccc(N[N+](=O)[O-])cc1 + hydrogen atom, [H]	104.3
C-H	CS(=O)(=O)c1[c]cc(N[N+](=O)[O-])cc1 + hydrogen atom, [H]	114.8
C-H	CS(=O)(=O)c1c[c]c(N[N+](=O)[O-])cc1 + hydrogen atom, [H]	114.2
N-H	CS(=O)(=O)c1ccc([N][N+](=O)[O-])cc1 + hydrogen atom, [H]	89.6
N-N	CS(=O)(=O)c1ccc([NH])cc1 + O=[N+][O-]	34.9

### CS(=O)(=O)c1ccc([N+](=O)[O-])cc1

bond	radicals formed	bond dissociation enthalpy (kcal/mol)
C-S	methyl radical, [CH3] + O=[N+]([O-])c1ccc([S](=O)=O)cc1	72.3
C-S	C[S](=O)=O + O=[N+]([O-])c1cc[c]cc1	81.2
C-H	[CH2]S(=O)(=O)c1ccc([N+](=O)[O-])cc1 + hydrogen atom, [H]	104.4
C-H	CS(=O)(=O)c1[c]cc([N+](=O)[O-])cc1 + hydrogen atom, [H]	115.1
C-H	CS(=O)(=O)c1c[c]c([N+](=O)[O-])cc1 + hydrogen atom, [H]	116.0
C-N	CS(=O)(=O)c1cc[c]cc1 + O=[N+][O-]	71.5

### CSc1ccc(C#N)cc1

bond	radicals formed	bond dissociation enthalpy (kcal/mol)
C-S	methyl radical, [CH3] + N#Cc1ccc([S])cc1	69.2
C-S	C[S] + N#Cc1cc[c]cc1	87.2
C-C	CSc1cc[c]cc1 + [C]#N	134.9
C-H	[CH2]Sc1ccc(C#N)cc1 + hydrogen atom, [H]	94.6
C-H	CSc1[c]cc(C#N)cc1 + hydrogen atom, [H]	112.8
C-H	CSc1c[c]c(C#N)cc1 + hydrogen atom, [H]	114.4

### CSc1ccc(C(C)C)cc1

bond	radicals formed	bond dissociation enthalpy (kcal/mol)
C-S	methyl radical, [CH3] + CC(C)c1ccc([S])cc1	65.6
C-S	C[S] + CC(C)c1cc[c]cc1	85.7
C-C	CSc1cc[c]cc1 + isopropyl radical, C[CH]C	100.6
C-C	C[CH]c1ccc(SC)cc1 + methyl radical, [CH3]	75.0
C-H	[CH2]Sc1ccc(C(C)C)cc1 + hydrogen atom, [H]	93.0
C-H	CSc1[c]cc(C(C)C)cc1 + hydrogen atom, [H]	111.2
C-H	CSc1c[c]c(C(C)C)cc1 + hydrogen atom, [H]	111.6
C-H	CSc1ccc([C](C)C)cc1 + hydrogen atom, [H]	85.5
C-H	[CH2]C(C)c1ccc(SC)cc1 + hydrogen atom, [H]	100.8

### CSc1ccc(S(C)(=O)=O)cc1

bond	radicals formed	bond dissociation enthalpy (kcal/mol)
C-S	methyl radical, [CH3] + CS(=O)(=O)c1ccc([S])cc1	69.7
C-S	C[S] + CS(=O)(=O)c1cc[c]cc1	87.2
C-S	CSc1cc[c]cc1 + C[S](=O)=O	84.3
C-S	CSc1ccc([S](=O)=O)cc1 + methyl radical, [CH3]	71.6
C-H	[CH2]Sc1ccc(S(C)(=O)=O)cc1 + hydrogen atom, [H]	94.6
C-H	CSc1[c]cc(S(C)(=O)=O)cc1 + hydrogen atom, [H]	112.6
C-H	CSc1c[c]c(S(C)(=O)=O)cc1 + hydrogen atom, [H]	114.3
C-H	[CH2]S(=O)(=O)c1ccc(SC)cc1 + hydrogen atom, [H]	104.1

### Cc1ccc(-c2ccc(C(F)F)cc2)cc1

bond	radicals formed	bond dissociation enthalpy (kcal/mol)
C-C	methyl radical, [CH3] + FC(F)c1ccc(-c2cc[c]cc2)cc1	103.6
C-C	Cc1cc[c]cc1 + FC(F)c1cc[c]cc1	118.6
C-C	Cc1ccc(-c2cc[c]cc2)cc1 + F[CH]F	106.2
C-F	Cc1ccc(-c2ccc([CH]F)cc2)cc1 + fluorine atom, [F]	107.1
C-H	[CH2]c1ccc(-c2ccc(C(F)F)cc2)cc1 + hydrogen atom, [H]	88.9
C-H	Cc1[c]cc(-c2ccc(C(F)F)cc2)cc1 + hydrogen atom, [H]	112.5
C-H	Cc1c[c]c(-c2ccc(C(F)F)cc2)cc1 + hydrogen atom, [H]	112.3
C-H	Cc1ccc(-c2[c]cc(C(F)F)cc2)cc1 + hydrogen atom, [H]	112.8
C-H	Cc1ccc(-c2c[c]c(C(F)F)cc2)cc1 + hydrogen atom, [H]	113.0
C-H	Cc1ccc(-c2ccc([C](F)F)cc2)cc1 + hydrogen atom, [H]	92.9